One bond to hydrogen stretched or pressed, calculated positions (Å) and forces (kJ/mol/Å, ±0.9). Atoms in the order of the SMILES, hydrogens last

molecule,bond,relaxed length (Å),length (Å),"force on H, away from its neighbour (kJ/mol/Å)",energy above the relaxed shape (kJ/mol)
FC(F)c1cccc(/C=C\Br)c1,C6–H15,1.081,1.405,-461.3,101.0
C=CN1C[C@H]1CC#N,C4–H12,1.082,1.405,-448.0,98.4
O=C(/C=C(\O)CO)C[N+](=O)[O-],C6–H15,1.094,1.312,-366.7,49.4
C#CCC(=O)C=C,C6–H11,1.082,1.298,-403.8,53.5
[SiH3]/C=C/Cc1ccccc1,C6–H18,1.082,1.190,-265.1,15.8
C/C(=C\Oc1ccccc1)[Si](C)(C)C,C1–H15,1.092,1.201,-249.0,15.1

# FC(F)c1cccc(/C=C\Br)c1

atom x y z Fx Fy Fz
F1 -2.289 1.542 2.076 -0.5 -1.9 -3.6
C2 -2.643 0.892 0.937 -1.6 6.5 0.7
F3 -3.428 1.736 0.216 2.2 -2.7 1.6
C4 -1.426 0.504 0.148 6.7 -2.0 -1.9
C5 -1.522 0.333 -1.230 -8.1 -1.5 -33.7
C6 -0.399 -0.058 -1.948 -24.5 -40.7 -394.7
C7 0.807 -0.297 -1.303 6.0 -6.0 -33.3
C8 0.908 -0.143 0.083 -6.8 1.6 1.9
C9 2.148 -0.356 0.839 -0.9 0.2 -1.2
C10 3.161 -1.199 0.635 0.7 -1.3 -1.2
Br11 3.309 -2.466 -0.748 -0.4 0.5 0.0
C12 -0.221 0.275 0.795 3.0 -0.3 5.0
H13 -3.259 0.042 1.226 -1.0 -1.7 0.0
H14 -2.457 0.527 -1.735 -0.8 0.1 1.3
H15 -0.479 -0.203 -3.343 26.4 47.7 458.1
H16 1.673 -0.586 -1.877 0.6 0.6 1.5
H17 2.247 0.244 1.737 -0.9 1.1 0.2
H18 4.002 -1.240 1.308 0.4 0.0 0.0
H19 -0.151 0.425 1.864 -0.5 0.0 -0.9

# C=CN1C[C@H]1CC#N

atom x y z Fx Fy Fz
C1 -2.832 0.005 0.865 5.8 -1.4 -1.0
C2 -1.569 -0.407 0.861 -13.3 8.7 2.2
N3 -0.717 -0.183 -0.255 8.3 -36.4 4.9
C4 0.277 -1.248 -0.480 -29.7 -284.1 253.5
C5 0.685 0.048 0.091 8.5 -14.2 12.9
C6 1.378 1.088 -0.753 4.3 2.1 -2.2
C7 2.832 0.920 -0.722 -0.6 0.9 -0.1
N8 3.978 0.771 -0.681 -0.4 -0.3 0.1
H9 -3.462 -0.176 1.722 -0.5 0.3 0.5
H10 -3.243 0.522 0.011 -1.5 0.7 -1.0
H11 -1.141 -0.933 1.714 3.2 -1.4 -2.5
H12 0.233 -2.357 0.382 17.2 352.0 -276.6
H13 0.476 -1.466 -1.519 -0.5 -26.7 7.9
H14 0.932 0.061 1.146 0.0 0.9 0.8
H15 1.132 2.089 -0.400 -0.5 -1.0 0.5
H16 1.031 1.007 -1.782 -0.4 0.0 -0.1

# O=C(/C=C(\O)CO)C[N+](=O)[O-]

atom x y z Fx Fy Fz
O1 0.650 0.348 2.192 -1.3 0.1 -1.1
C2 -0.068 0.576 1.212 1.5 2.2 3.0
C3 0.141 -0.007 -0.079 1.5 -0.7 -5.1
C4 1.170 -0.883 -0.253 1.7 -30.7 1.6
O5 2.008 -1.228 0.707 -2.2 4.0 2.7
C6 1.475 -1.567 -1.553 1.5 -300.6 39.1
O7 0.557 -1.280 -2.577 18.2 -17.0 20.3
C8 -1.209 1.554 1.451 -1.7 -3.8 0.0
N9 -2.158 1.598 0.311 1.3 1.9 -0.9
O10 -1.971 2.449 -0.545 0.3 0.5 -0.2
O11 -3.034 0.748 0.287 -1.5 -2.0 0.4
H12 -0.477 0.244 -0.924 -1.2 0.2 0.3
H13 1.731 -0.723 1.513 1.9 0.0 -1.7
H14 2.451 -1.224 -1.893 1.8 -20.1 0.8
H15 1.579 -2.853 -1.315 -24.3 360.9 -60.7
H16 -0.259 -1.753 -2.403 1.0 2.6 1.3
H17 -0.804 2.553 1.578 1.0 2.1 0.2
H18 -1.764 1.236 2.327 0.8 0.2 0.0

# C#CCC(=O)C=C

atom x y z Fx Fy Fz
C1 0.995 -2.392 1.018 2.9 -5.3 0.1
C2 0.422 -1.356 1.239 -3.3 6.2 2.1
C3 -0.254 -0.082 1.469 4.2 -1.3 -2.5
C4 -0.047 0.899 0.319 -3.6 -19.7 14.9
O5 0.333 2.028 0.534 -2.4 -2.7 -8.0
C6 -0.369 0.404 -1.045 -111.9 -342.4 -38.4
C7 -0.253 1.205 -2.104 -8.4 -19.9 -11.0
H8 1.502 -3.307 0.836 -0.3 0.5 0.2
H9 -1.327 -0.256 1.570 -2.0 0.2 0.0
H10 0.103 0.391 2.380 0.0 0.1 0.0
H11 -0.765 -0.827 -1.162 123.0 382.8 37.8
H12 0.089 2.223 -1.975 0.9 -0.3 4.2
H13 -0.494 0.863 -3.099 0.8 1.7 0.6

# [SiH3]/C=C/Cc1ccccc1

atom x y z Fx Fy Fz
Si1 3.472 1.161 0.574 -0.9 0.4 1.2
C2 1.823 0.428 0.165 1.1 -1.7 -1.9
C3 1.702 -0.651 -0.618 1.2 0.5 0.8
C4 0.414 -1.327 -1.012 1.1 -0.6 -0.4
C5 -0.822 -0.691 -0.444 8.5 -10.1 2.8
C6 -1.316 -1.086 0.799 113.8 -178.1 120.3
C7 -2.441 -0.477 1.342 -1.3 -7.6 10.5
C8 -3.089 0.539 0.648 4.7 -1.4 -3.9
C9 -2.602 0.943 -0.591 0.6 -1.2 0.8
C10 -1.475 0.331 -1.130 -4.4 1.3 3.0
H11 3.566 2.559 0.108 0.0 0.3 -0.2
H12 3.709 1.161 2.033 0.0 -0.1 -0.5
H13 4.522 0.359 -0.086 0.5 -0.2 -0.2
H14 0.914 0.872 0.562 -0.6 0.6 0.6
H15 2.597 -1.114 -1.027 -1.2 0.5 0.3
H16 0.356 -1.344 -2.104 -0.4 0.7 -0.4
H17 0.468 -2.374 -0.700 -0.7 0.6 0.2
H18 -0.764 -1.956 1.395 -122.6 194.0 -132.7
H19 -2.816 -0.799 2.304 0.8 1.1 -1.4
H20 -3.967 1.008 1.066 -0.6 0.6 1.2
H21 -3.101 1.729 -1.138 -0.3 1.2 -0.7
H22 -1.099 0.648 -2.095 0.8 -0.8 0.5

# C/C(=C\Oc1ccccc1)[Si](C)(C)C

atom x y z Fx Fy Fz
C1 -1.858 1.537 -0.838 15.5 219.3 18.0
C2 -0.481 0.934 -0.733 -1.4 7.2 1.8
C3 -0.102 0.264 0.360 -2.2 1.2 -1.5
O4 -0.914 0.146 1.463 1.4 -1.0 -0.2
C5 -0.703 -0.934 2.282 -2.7 4.3 3.1
C6 -0.224 -2.152 1.816 1.9 -0.8 -7.4
C7 -0.065 -3.206 2.711 1.0 -4.2 2.7
C8 -0.390 -3.053 4.052 -0.7 0.5 -1.2
C9 -0.885 -1.830 4.501 0.4 -2.1 3.1
C10 -1.040 -0.769 3.623 0.2 1.2 -1.9
Si11 0.728 1.145 -2.134 0.8 1.7 -1.4
C12 1.028 2.968 -2.414 1.3 0.0 1.5
C13 2.343 0.289 -1.742 0.5 0.5 -0.7
C14 -0.008 0.408 -3.687 0.9 -2.5 1.2
H15 -1.806 2.733 -0.738 -12.6 -247.8 -21.1
H16 -2.521 1.165 -0.061 0.3 9.2 2.9
H17 -2.304 1.319 -1.809 0.2 10.2 0.8
H18 0.877 -0.183 0.480 -0.9 -0.1 -0.2
H19 0.002 -2.284 0.767 -0.9 0.7 3.5
H20 0.308 -4.155 2.349 -0.7 1.6 0.4
H21 -0.268 -3.877 4.739 0.1 0.4 0.2
H22 -1.145 -1.701 5.543 0.2 -0.3 -1.5
H23 -1.416 0.189 3.953 0.2 -0.5 -0.5
H24 1.709 3.129 -3.251 0.2 0.0 -0.9
H25 0.097 3.491 -2.638 -0.7 0.1 -0.2
H26 1.467 3.434 -1.530 -0.5 -0.6 -0.3
H27 2.824 0.715 -0.860 -0.1 0.0 -0.1
H28 2.203 -0.779 -1.570 -0.1 -0.8 0.1
H29 3.033 0.400 -2.580 -0.5 0.2 0.9
H30 -0.959 0.880 -3.939 -1.8 1.1 -0.6
H31 -0.189 -0.661 -3.567 0.5 1.2 -0.7
H32 0.662 0.545 -4.537 0.2 -0.3 -0.1